Conformers, calculated (isolated molecules, atoms numbered as in the SMILES, hydrogens last, from a machine-learned potential, ±0.004 eV):

**COC(=O)C/C=C/CC(C)=O**

| conformer | shape | relative energy (eV) |
| --- | --- | --- |
| 1 | C1-O2-C3-O4 0°; O2-C3-C5-C6 -174°; C3-C5-C6-C7 125°; C6-C7-C8-C9 111°; C7-C8-C9-C10 -84° | 0.000 |
| 2 | C1-O2-C3-O4 -1°; O2-C3-C5-C6 170°; C3-C5-C6-C7 -129°; C6-C7-C8-C9 127°; C7-C8-C9-C10 -168° | 0.015 |
| 3 | C1-O2-C3-O4 0°; O2-C3-C5-C6 165°; C3-C5-C6-C7 -132°; C6-C7-C8-C9 -131°; C7-C8-C9-C10 164° | 0.017 |
| 4 | C1-O2-C3-O4 1°; O2-C3-C5-C6 -163°; C3-C5-C6-C7 128°; C6-C7-C8-C9 -115°; C7-C8-C9-C10 86° | 0.020 |

**COC(=O)C/C=C\CC(C)=O**

| conformer | shape | relative energy (eV) |
| --- | --- | --- |
| 1 | C1-O2-C3-O4 -6°; O2-C3-C5-C6 -71°; C3-C5-C6-C7 -64°; C6-C7-C8-C9 94°; C7-C8-C9-C10 -171° | 0.000 |
| 2 | C1-O2-C3-O4 3°; O2-C3-C5-C6 -178°; C3-C5-C6-C7 -94°; C6-C7-C8-C9 65°; C7-C8-C9-C10 63° | 0.025 |
| 3 | C1-O2-C3-O4 -5°; O2-C3-C5-C6 -82°; C3-C5-C6-C7 86°; C6-C7-C8-C9 -102°; C7-C8-C9-C10 165° | 0.041 |
| 4 | C1-O2-C3-O4 -1°; O2-C3-C5-C6 158°; C3-C5-C6-C7 104°; C6-C7-C8-C9 -117°; C7-C8-C9-C10 83° | 0.054 |
| 5 | C1-O2-C3-O4 0°; O2-C3-C5-C6 -126°; C3-C5-C6-C7 113°; C6-C7-C8-C9 -108°; C7-C8-C9-C10 74° | 0.076 |

**C=C[C@H](O/C=C/N)OC(C)=O**

| conformer | shape | relative energy (eV) |
| --- | --- | --- |
| 1 | C1-C2-C3-O4 -124°; C2-C3-O4-C5 175°; C3-O4-C5-C6 127°; C5-C6-N7-H18 -139°; C2-C3-O8-C9 -142° | 0.000 |
| 2 | C1-C2-C3-O4 -9°; C2-C3-O4-C5 173°; C3-O4-C5-C6 129°; C5-C6-N7-H18 -13°; C2-C3-O8-C9 -142° | 0.002 |
| 3 | C1-C2-C3-O4 -138°; C2-C3-O4-C5 172°; C3-O4-C5-C6 -124°; C5-C6-N7-H18 16°; C2-C3-O8-C9 -88° | 0.039 |
| 4 | C1-C2-C3-O4 -114°; C2-C3-O4-C5 -56°; C3-O4-C5-C6 128°; C5-C6-N7-H18 -142°; C2-C3-O8-C9 -149° | 0.078 |
| 5 | C1-C2-C3-O4 -129°; C2-C3-O4-C5 -58°; C3-O4-C5-C6 128°; C5-C6-N7-H18 -142°; C2-C3-O8-C9 -90° | 0.079 |

**C=C[C@H](O/C=C\N)OC(C)=O**

| conformer | shape | relative energy (eV) |
| --- | --- | --- |
| 1 | C1-C2-C3-O4 127°; C2-C3-O4-C5 -63°; C3-O4-C5-C6 -113°; C5-C6-N7-H18 -147°; C2-C3-O8-C9 -163° | 0.000 |
| 2 | C1-C2-C3-O4 -125°; C2-C3-O4-C5 171°; C3-O4-C5-C6 155°; C5-C6-N7-H18 19°; C2-C3-O8-C9 -140° | 0.014 |
| 3 | C1-C2-C3-O4 130°; C2-C3-O4-C5 169°; C3-O4-C5-C6 151°; C5-C6-N7-H18 -18°; C2-C3-O8-C9 -139° | 0.017 |
| 4 | C1-C2-C3-O4 -136°; C2-C3-O4-C5 170°; C3-O4-C5-C6 -148°; C5-C6-N7-H18 -18°; C2-C3-O8-C9 -90° | 0.042 |
| 5 | C1-C2-C3-O4 2°; C2-C3-O4-C5 170°; C3-O4-C5-C6 -145°; C5-C6-N7-H18 148°; C2-C3-O8-C9 -82° | 0.061 |

**NN1CC[C@H](O)CC1=O**

| conformer | shape | relative energy (eV) |
| --- | --- | --- |
| 1 | H10-N1-N2-C3 -122°; C4-C5-O6-H17 -176° | 0.000 |
| 2 | H10-N1-N2-C3 -137°; C4-C5-O6-H17 -179° | 0.020 |
| 3 | H10-N1-N2-C3 -134°; C4-C5-O6-H17 -64° | 0.044 |
| 4 | H10-N1-N2-C3 144°; C4-C5-O6-H17 -76° | 0.055 |
| 5 | H10-N1-N2-C3 -119°; C4-C5-O6-H17 172° | 0.166 |

19
NN1CC[C@H](O)CC1=O conformer 1, 0.000 eV
N -1.2881 0.0833 -2.2848
N -0.8125 0.1035 -0.9538
C 0.0775 1.2254 -0.6794
C 0.4408 1.2994 0.7907
C 0.9351 -0.0460 1.2793
O 2.0810 -0.3645 0.4978
C -0.1612 -1.0787 1.0947
C -0.7769 -1.0859 -0.2887
O -1.2728 -2.0993 -0.7582
H -2.3007 0.1084 -2.2395
H -1.0688 -0.8384 -2.6529
H 0.9778 1.1239 -1.2871
H -0.4380 2.1307 -0.9922
H 1.2134 2.0546 0.9274
H -0.4285 1.5901 1.3824
H 1.2095 0.0154 2.3361
H 2.3783 -1.2446 0.7361
H 0.2008 -2.0886 1.2847
H -0.9667 -0.8888 1.8076

19
NN1CC[C@H](O)CC1=O conformer 2, 0.020 eV
N 0.9497 -2.4893 0.5609
N 0.5656 -1.1373 0.4066
C 1.0710 -0.5300 -0.8173
C 0.7669 0.9534 -0.8677
C -0.7021 1.1812 -0.6053
O -0.9536 2.5707 -0.7333
C -1.0429 0.6744 0.7851
C -0.5550 -0.7307 1.0681
O -1.1129 -1.4522 1.8815
H 0.1178 -2.9742 0.8881
H 1.5977 -2.5297 1.3405
H 2.1443 -0.7040 -0.8484
H 0.6337 -1.0445 -1.6777
H 1.0381 1.3477 -1.8459
H 1.3451 1.4917 -0.1145
H -1.2850 0.6257 -1.3504
H -1.8830 2.7311 -0.5577
H -2.1161 0.6768 0.9699
H -0.5792 1.3390 1.5175

19
NN1CC[C@H](O)CC1=O conformer 3, 0.044 eV
N -1.6161 -2.1680 -0.2389
N -0.7974 -1.0478 0.0320
C 0.5975 -1.2505 -0.3338
C 1.4652 -0.0988 0.1332
C 0.8744 1.2160 -0.3337
O 1.7047 2.3246 -0.0378
C -0.5118 1.3788 0.2655
C -1.4097 0.1692 0.1096
O -2.6267 0.2716 0.1009
H -2.4493 -1.8009 -0.6918
H -1.9420 -2.5233 0.6537
H 0.6720 -1.3723 -1.4184
H 0.9191 -2.1858 0.1187
H 2.4735 -0.2185 -0.2599
H 1.5256 -0.0960 1.2256
H 0.8023 1.2064 -1.4232
H 1.7680 2.4046 0.9171
H -1.0356 2.2311 -0.1594
H -0.4135 1.5596 1.3407

19
NN1CC[C@H](O)CC1=O conformer 4, 0.055 eV
N 0.2477 -1.0481 2.3290
N 0.2350 -0.2946 1.1317
C -1.0788 0.2405 0.7986
C -1.0203 1.1448 -0.4161
C -0.2649 0.4682 -1.5483
O -0.9285 -0.7096 -1.9885
C 1.1557 0.1805 -1.0953
C 1.2478 -0.5146 0.2475
O 2.2035 -1.2209 0.5388
H 0.9033 -1.8073 2.1580
H 0.6922 -0.4749 3.0391
H -1.7709 -0.5895 0.6340
H -1.4414 0.7880 1.6668
H -2.0353 1.3808 -0.7316
H -0.5161 2.0796 -0.1632
H -0.2445 1.1176 -2.4220
H -0.7740 -1.4146 -1.3552
H 1.7103 1.1168 -1.0064
H 1.6791 -0.4428 -1.8169

**COc1ccc(C[C@H](Cl)[Si](C)(C)C)cc1**

| conformer | shape | relative energy (eV) |
| --- | --- | --- |
| 1 | C1-O2-C3-C4 1°; C5-C6-C7-C8 -116°; C6-C7-C8-Cl9 -177°; C7-C8-Si10-C11 169° | 0.000 |
| 2 | C1-O2-C3-C4 -1°; C5-C6-C7-C8 101°; C6-C7-C8-Cl9 -63°; C7-C8-Si10-C11 -179° | 0.026 |
| 3 | C1-O2-C3-C4 -2°; C5-C6-C7-C8 105°; C6-C7-C8-Cl9 75°; C7-C8-Si10-C11 -170° | 0.028 |
| 4 | C1-O2-C3-C4 0°; C5-C6-C7-C8 -81°; C6-C7-C8-Cl9 -65°; C7-C8-Si10-C11 58° | 0.033 |